Calculated bonds broken and formed (gas phase, 298.15 K, bond dissociation enthalpies in kJ/mol, machine-learned potential, ±1.7 kJ/mol)

C=COO + hydrogen sulfide (S) -> C=CS + hydrogen peroxide (OO)
Broken: C-O in C=COO 346.6, S-H in hydrogen sulfide (S) 380.5
Formed: C-S in C=CS 360.7, O-H in hydrogen peroxide (OO) 363.8
ΔH = 727.1 - 724.5 = 2.6 kJ/mol